**Conformers of O=C(NC1CCCCCC1)c1ccnnn1, computed (gas phase, atoms numbered as in the SMILES, hydrogens last, ±0.4 kJ/mol)**

| conformer | shape | ΔE (kJ/mol) |
| --- | --- | --- |
| 1 | O1-C2-N3-C4 1°; C2-N3-C4-C5 -155°; O1-C2-C11-C12 2° | 0.00 |
| 2 | O1-C2-N3-C4 -4°; C2-N3-C4-C5 -82°; O1-C2-C11-C12 -2° | 2.43 |
| 3 | O1-C2-N3-C4 -1°; C2-N3-C4-C5 -79°; O1-C2-C11-C12 -1° | 3.06 |
| 4 | O1-C2-N3-C4 1°; C2-N3-C4-C5 -154°; O1-C2-C11-C12 3° | 3.06 |
| 5 | O1-C2-N3-C4 1°; C2-N3-C4-C5 -76°; O1-C2-C11-C12 0° | 4.54 |